Electron affinities of radicals, calculated (gas phase, 298.15 K, machine-learned potential, ±0.02 eV)

{"radical": "[NH]C=Cc1ccco1", "anion": "[NH-]C=Cc1ccco1", "electron_affinity_ev": 1.491}